Bonds broken and formed, calculated (isolated molecules, 298.15 K, bond dissociation enthalpies in kJ/mol, from a machine-learned potential, ±2 kJ/mol):

COc1nc(NC(C)=O)cs1 + [H][H] → CC(N)=O + COc1nccs1; broken N-C in COc1nc(NC(C)=O)cs1 480.6, H-H in [H][H] 435.4; formed N-H in CC(N)=O 466.9, C-H in COc1nccs1 478.5; ΔH 916.0 - 945.4 = -29.4 kJ/mol

OCCCOc1ccccc1 + CCl → CCCOc1ccccc1 + OCCl; broken C-C in OCCCOc1ccccc1 370.8, C-Cl in CCl 349.7; formed C-C in CCCOc1ccccc1 379.9, C-Cl in OCCl 348.1; ΔH 720.5 - 728.0 = -7.5 kJ/mol

COc1ccc(CCC#N)cc1 + Cl → N#CCCCl + COc1ccccc1; broken C-C in COc1ccc(CCC#N)cc1 438.9, Cl-H in Cl 431.1; formed C-Cl in N#CCCCl 351.6, C-H in COc1ccccc1 475.5; ΔH 870.0 - 827.1 = 42.9 kJ/mol

CC(C)c1ccncc1CN + Cl → NCCl + CC(C)c1ccncc1; broken C-C in CC(C)c1ccncc1CN 398.5, Cl-H in Cl 431.1; formed C-Cl in NCCl 342.8, C-H in CC(C)c1ccncc1 472.9; ΔH 829.6 - 815.7 = 13.9 kJ/mol